# Calculated geometry (isolated molecules, Å, at the energy minimum)

50
C16H26N5O2P
H -2.0413 0.5943 4.4834
O 2.7700 -0.0309 4.2169
C 2.1134 -0.6947 1.2374
C 2.0049 -1.9090 1.9119
C -1.1351 0.4396 -0.7926
H -2.5082 -1.8550 -5.0868
C -3.4763 1.8583 -3.5576
H -2.6935 -2.4908 -3.4398
C 2.8299 0.5024 1.8045
C 0.3096 -1.3633 -1.8606
H 0.9524 -0.6936 -2.4331
C 1.3126 -2.9215 1.2723
N -1.2042 0.8047 3.9738
H -1.7964 -1.4920 -1.3829
C -2.0272 -1.9497 -4.1138
H 3.7012 0.1195 4.3890
H -2.1151 0.9115 -0.8120
H 0.1524 2.0554 1.4439
H -1.6992 2.5235 -2.7741
N -2.6799 2.7802 -2.7619
H 0.2515 -2.3180 -2.3791
C 0.8640 0.9893 3.3006
H -3.6786 0.1741 -2.1942
N 1.5840 -0.5449 0.0197
H 0.6737 1.0759 -0.8717
H -2.9696 2.7610 -1.7934
H 0.3181 -0.0250 5.2149
H 2.4217 -2.0388 2.8978
C 2.3517 0.8934 3.2138
N -1.3011 1.4570 2.8046
H -4.5220 2.1574 -3.4688
H -4.0045 -0.2059 -3.8776
H 2.7962 1.8714 3.4305
C 0.0680 0.5030 4.3133
H 2.5784 1.3399 1.1501
H 4.6339 -0.5716 2.3582
C 0.9338 -1.5899 -0.5171
N 0.7679 -2.7798 0.0599
C -3.3474 0.3683 -3.2181
C -0.0438 1.5728 2.3882
C 4.3431 0.2993 1.7709
H 1.1813 -3.8872 1.7439
H 4.8567 1.1766 2.1673
H -0.9849 0.0743 0.2276
C -1.0984 -0.7374 -1.7648
H -3.1993 1.9985 -4.6039
H 4.6849 0.1405 0.7500
P -1.6240 -0.2640 -3.4888
O -0.1899 1.4494 -1.0991
H -1.1154 -2.5286 -4.2525

Structure: C[C@@H](c1ccnc(C[C@@H](CO)[P@@](C)CCN)n1)[C@H](O)c1cn[nH]c1

50
C16H26N5O2P
C -1.7428 1.8820 -0.2605
H 2.0935 -1.8852 1.8211
C 1.0904 2.6763 1.8535
H -2.4308 3.8308 -1.6612
H 0.4084 -0.3916 -2.9580
H -1.9862 1.6467 1.9585
H -1.2337 3.8285 0.4074
C 0.2502 -2.0815 0.6976
H -0.5390 -2.4885 -2.1557
H 2.2519 4.2559 -0.7626
P 0.6239 -3.6044 -0.3182
H -1.8317 -3.8251 -0.4650
H 1.4265 2.0688 3.8901
N 1.2884 -0.6144 -2.5110
H 0.1354 -3.1651 2.5579
H 2.2419 -1.4301 0.1287
C 1.4186 0.0776 1.3376
H -1.1363 -4.9687 0.7103
O -0.8473 -1.3509 2.7905
H -0.3899 -1.4190 0.1078
C -1.0452 3.1878 -0.4646
H 0.9538 4.9961 0.1797
C -0.4785 -2.4624 1.9826
C 1.5879 -1.3749 1.0006
H 0.9671 3.7249 2.0788
H -0.0452 -0.9145 3.1012
O -1.4713 3.8425 -1.6505
H -1.4149 -2.9629 1.7462
H 2.4899 -2.2621 -2.1170
N -2.5688 0.0785 0.6597
H -2.7900 -0.6396 1.3260
C 0.9590 2.1808 0.5570
H 0.4080 -3.8884 -2.6443
H 1.6759 -2.2812 -3.6564
N -2.5705 -0.1974 -0.6544
C 0.4823 3.0210 -0.5948
H 1.2162 -0.2819 -1.5559
H 0.8195 4.9053 -1.5720
C 1.5348 -2.0465 -2.6007
C 1.3484 1.7582 2.8560
H -1.9666 0.9521 -2.2900
C -2.0700 0.8994 -1.2193
H -0.9675 -5.2713 -1.0130
C 0.4368 -2.9724 -2.0457
H 0.6644 2.4436 -1.5026
N 1.1582 0.8847 0.3073
C 1.1720 4.3759 -0.6909
N 1.4939 0.4502 2.6195
C -0.9902 -4.4882 -0.2552
C -2.0806 1.3003 0.9440

Structure: C[C@@H](c1ccnc(C[C@H](CO)[P@@](C)CCN)n1)[C@@H](O)c1cn[nH]c1